Computed forces (±0.9 kJ/mol/Å), one bond to hydrogen stretched or pressed. Atoms in the order of the SMILES, hydrogens last

molecule	bond	relaxed length (Å)	length (Å)	force on H, away from its neighbour (kJ/mol/Å)	energy above the relaxed shape (kJ/mol)
Cc1ccc(COC(=O)/C=C\N(C)C)cc1	C11–H25	1.084	1.410	-441.4	97.4
NCC(=O)CBr	C5–H12	1.083	1.408	-449.6	99.0